**Calculated bond dissociation enthalpies of CC(C)(C)CNC(=O)C(N)[N+](=O)[O-] (gas phase, 298.15 K, ±0.6 kcal/mol)**

| bond | radicals formed | bond dissociation enthalpy (kcal/mol) |
| --- | --- | --- |
| N-H | CC(C)(C)C[N]C(=O)C(N)[N+](=O)[O-] + hydrogen atom ([H]) | 109.4 |
| N-H | CC(C)(C)CNC(=O)C([NH])[N+](=O)[O-] + hydrogen atom ([H]) | 105.0 |
| C-N | CC(C)(C)C[NH] + NC([C]=O)[N+](=O)[O-] | 103.3 |
| C-H | [CH2]C(C)(C)CNC(=O)C(N)[N+](=O)[O-] + hydrogen atom ([H]) | 102.6 |
| C-N | [CH2]C(C)(C)C + [NH]C(=O)C(N)[N+](=O)[O-] | 101.9 |
| C-H | CC(C)(C)[CH]NC(=O)C(N)[N+](=O)[O-] + hydrogen atom ([H]) | 96.5 |
| C-C | methyl radical ([CH3]) + C[C](C)CNC(=O)C(N)[N+](=O)[O-] | 88.6 |
| C-N | CC(C)(C)CNC(=O)[CH][N+](=O)[O-] + amino radical ([NH2]) | 88.0 |
| C-C | tert-butyl radical (C[C](C)C) + [CH2]NC(=O)C(N)[N+](=O)[O-] | 82.8 |
| C-H | CC(C)(C)CNC(=O)[C](N)[N+](=O)[O-] + hydrogen atom ([H]) | 76.1 |
| C-C | CC(C)(C)CN[C]=O + N[CH][N+](=O)[O-] | 72.5 |
| C-N | CC(C)(C)CNC(=O)[CH]N + O=[N+][O-] | 50.0 |